## Heats of reaction, computed (isolated molecules, 298.15 K, machine-learned potential, ±0.8 kcal/mol)

reaction: type | reaction enthalpy (kcal/mol) | Gibbs energy of reaction (kcal/mol)
- CC(=O)c1cc2ccc(CN)cc2o1 + [H][H] (hydrogen) = CC(O)c1cc2ccc(CN)cc2o1: hydrogenation of the C=O bond | -12.9 | -3.9
- CC(=O)c1cc2ccc(CN)cc2o1 + CN (methylamine) = CN=C(C)c1cc2ccc(CN)cc2o1 + O (water): imine formation with methylamine | -0.8 | 0.1
- CC(=O)c1cc2ccc(CN)cc2o1 + ClCl (chlorine) = NCc1ccc2cc(C(=O)CCl)oc2c1 + Cl (hydrogen chloride): chlorination of a saturated carbon | -23.6 | -22.9
- CC(=O)c1cc2ccc(CN)cc2o1 + C (methane) = CC=O (acetaldehyde) + Cc1cc2ccc(CN)cc2o1: exchange of groups with methane | 8.1 | 5.8